## Conformers (calculated, gas phase, atoms numbered as in the SMILES, hydrogens last, machine-learned potential, ±0.1 kcal/mol)

### CC(C)[C@](O)(C#N)Cc1ccccc1

conformer	shape	energy above the lowest (kcal/mol)
1	C1-C2-C4-O5 -179°; C2-C4-O5-H22 171°; C2-C4-C8-C9 -171°; C4-C8-C9-C10 -88°	0.00
2	C1-C2-C4-O5 -59°; C2-C4-O5-H22 175°; C2-C4-C8-C9 -173°; C4-C8-C9-C10 -87°	0.82
3	C1-C2-C4-O5 -65°; C2-C4-O5-H22 175°; C2-C4-C8-C9 -179°; C4-C8-C9-C10 -89°	0.93
4	C1-C2-C4-O5 180°; C2-C4-O5-H22 -56°; C2-C4-C8-C9 -50°; C4-C8-C9-C10 -66°	2.05
5	C1-C2-C4-O5 -58°; C2-C4-O5-H22 -176°; C2-C4-C8-C9 58°; C4-C8-C9-C10 -100°	2.38

### CC(C)CC(O)(C#N)C#N

conformer	shape	energy above the lowest (kcal/mol)
1	C1-C2-C4-C5 -176°; C2-C4-C5-O6 165°; C4-C5-O6-H20 174°	0.00
2	C1-C2-C4-C5 -64°; C2-C4-C5-O6 74°; C4-C5-O6-H20 177°	0.48
3	C1-C2-C4-C5 -62°; C2-C4-C5-O6 -163°; C4-C5-O6-H20 -62°	1.79
4	C1-C2-C4-C5 -64°; C2-C4-C5-O6 70°; C4-C5-O6-H20 56°	2.04
5	C1-C2-C4-C5 64°; C2-C4-C5-O6 -180°; C4-C5-O6-H20 -180°	2.60

### CC(C)C[C@](O)(C#N)Oc1ccccc1

conformer	shape	energy above the lowest (kcal/mol)
1	C1-C2-C4-C5 175°; C2-C4-C5-O6 77°; C4-C5-O6-H25 -177°; C4-C5-O9-C10 -174°; C5-O9-C10-C11 90°	0.00
2	C1-C2-C4-C5 -172°; C2-C4-C5-O6 165°; C4-C5-O6-H25 -178°; C4-C5-O9-C10 -176°; C5-O9-C10-C11 -92°	0.07
3	C1-C2-C4-C5 -173°; C2-C4-C5-O6 46°; C4-C5-O6-H25 -179°; C4-C5-O9-C10 -176°; C5-O9-C10-C11 -94°	0.20
4	C1-C2-C4-C5 163°; C2-C4-C5-O6 -53°; C4-C5-O6-H25 -173°; C4-C5-O9-C10 -177°; C5-O9-C10-C11 88°	0.45
5	C1-C2-C4-C5 -170°; C2-C4-C5-O6 -71°; C4-C5-O6-H25 -174°; C4-C5-O9-C10 -178°; C5-O9-C10-C11 -93°	0.52

### CC(C)C[C@](O)(C#N)c1ccc(F)cc1

conformer	shape	energy above the lowest (kcal/mol)
1	C1-C2-C4-C5 -65°; C2-C4-C5-O6 -169°; C4-C5-O6-H25 -179°; C4-C5-C9-C10 -69°	0.00
2	C1-C2-C4-C5 -63°; C2-C4-C5-O6 72°; C4-C5-O6-H25 174°; C4-C5-C9-C10 -76°	0.30
3	C1-C2-C4-C5 -174°; C2-C4-C5-O6 46°; C4-C5-O6-H25 175°; C4-C5-C9-C10 -80°	0.50
4	C1-C2-C4-C5 -145°; C2-C4-C5-O6 -178°; C4-C5-O6-H25 -51°; C4-C5-C9-C10 102°	1.06
5	C1-C2-C4-C5 -66°; C2-C4-C5-O6 -169°; C4-C5-O6-H25 -54°; C4-C5-C9-C10 104°	1.20

### CC(C)C[C@](O)(C#N)c1cccs1

conformer	shape	energy above the lowest (kcal/mol)
1	C1-C2-C4-C5 -67°; C2-C4-C5-O6 -169°; C4-C5-O6-H23 176°; C4-C5-C9-C10 -73°	0.00
2	C1-C2-C4-C5 -148°; C2-C4-C5-O6 -178°; C4-C5-O6-H23 -49°; C4-C5-C9-C10 101°	0.01
3	C1-C2-C4-C5 -78°; C2-C4-C5-O6 64°; C4-C5-O6-H23 173°; C4-C5-C9-C10 -86°	0.37
4	C1-C2-C4-C5 -169°; C2-C4-C5-O6 -68°; C4-C5-O6-H23 -49°; C4-C5-C9-C10 74°	0.84
5	C1-C2-C4-C5 -66°; C2-C4-C5-O6 -48°; C4-C5-O6-H23 -64°; C4-C5-C9-C10 50°	1.75

### C[C@](O)(C#N)B(O)O

conformer	shape	energy above the lowest (kcal/mol)
1	C1-C2-O3-H12 -62°; C1-C2-B6-O7 -123°; C2-B6-O7-H13 -2°; C2-B6-O8-H14 179°; hydrogen bond O7-H···O3 2.13 Å	0.00
2	C1-C2-O3-H12 97°; C1-C2-B6-O7 -88°; C2-B6-O7-H13 180°; C2-B6-O8-H14 9°; hydrogen bond O3-H···O7 2.22 Å	2.00
3	C1-C2-O3-H12 -54°; C1-C2-B6-O7 -50°; C2-B6-O7-H13 -178°; C2-B6-O8-H14 0°	2.97